## Reaction enthalpies from bond strengths, calculated (isolated molecules, 298.15 K, bond dissociation enthalpies in kJ/mol, from a machine-learned potential, ±2 kJ/mol)

C=CC1CCC(SC)C1 + hydrogen fluoride (F) -> C=CF + methylthiocyclopentane (CSC1CCCC1)
Broken: C-C in C=CC1CCC(SC)C1 407.8, F-H in hydrogen fluoride (F) 570.3
Formed: C-F in C=CF 519.4, C-H in methylthiocyclopentane (CSC1CCCC1) 403.3
ΔH = 978.1 - 922.7 = 55.4 kJ/mol